# Calculated geometry (isolated molecules, Å, at the energy minimum)

42
C14H18ClN4O2PS2
N 3.96 -2.90 1.28
C -0.05 0.74 -1.03
C -2.65 0.72 -2.86
C 2.79 -2.48 0.63
H -0.75 5.81 -0.92
N 0.56 -2.34 0.38
H -0.75 -3.77 2.01
C 2.57 -1.70 -0.48
H -3.36 1.44 -2.43
N 1.56 -2.83 1.12
O -1.35 1.32 -2.95
N -0.53 3.30 -0.01
S 0.22 -0.82 -1.81
H 3.29 -1.25 -1.13
C 0.11 -4.03 2.61
H 4.72 -2.32 0.97
C -1.03 2.94 -1.21
C 1.16 -1.64 -0.59
H -0.77 3.60 -4.14
C -0.87 4.49 -3.52
C 0.18 2.40 0.64
H -2.61 -0.18 -2.25
H -2.32 5.50 -0.17
H -2.42 -4.40 3.86
H 0.11 4.78 -3.13
P -2.05 4.14 -2.15
S -0.12 -5.12 3.95
H 2.22 -3.83 2.83
H -2.94 0.47 -3.87
H -2.24 6.47 -1.65
O 4.29 -4.22 0.82
C -0.83 1.66 -1.73
H 1.07 0.45 0.80
H -1.48 -3.44 5.03
C 0.47 1.11 0.20
H -1.96 -5.10 5.43
C -1.80 5.62 -1.12
C -1.65 -4.43 4.63
C 1.32 -3.61 2.26
H 4.39 -4.72 1.64
Cl 0.81 2.89 2.19
H -1.27 5.30 -4.13

Structure: COc1c(Sc2cc(NO)n(/C=C/SC)n2)cc(Cl)nc1P(C)C

32
C9H12N2O8Si
N 1.69 -2.39 3.91
H 0.44 0.81 -3.32
O -0.35 -2.63 1.49
O -0.63 0.96 -0.32
O 0.04 -0.99 -1.22
O 2.09 -0.37 2.74
H 0.96 -4.25 1.42
H 0.59 -3.47 -0.16
H -2.58 3.21 -0.36
H 0.98 2.29 -2.52
C 0.19 -3.78 0.80
O 2.41 -1.95 4.79
H -0.99 3.89 -0.75
C 0.54 -1.67 1.74
C 0.12 1.79 -2.97
H -3.44 0.52 -1.60
O 2.08 1.91 0.18
H -0.64 -4.45 0.66
H -0.19 2.38 -3.84
O 2.93 2.03 2.19
H -3.11 1.06 -3.25
O 1.18 -3.50 3.86
C 1.41 -1.54 2.79
C 0.71 -0.48 0.97
H -2.32 -0.38 -2.62
H -2.27 3.89 -1.96
C 0.01 -0.19 -0.32
N 2.27 1.49 1.32
C 1.64 0.24 1.64
Si -1.26 1.66 -1.75
C -2.66 0.62 -2.36
C -1.83 3.31 -1.15

Structure: COc1c([N+](=O)[O-])oc([N+](=O)[O-])c1C(=O)O[Si](C)(C)C